Calculated tautomeric equilibria (gas phase, 298.15 K, ±0.02 eV):

tautomer A                tautomer B                ΔH (A to B) (eV)  ΔG (A to B) (eV)
OC(O)=CCCCBr              O=C(O)CCCCBr              -1.083            -1.106
OC=C(Br)CCOc1ccccc1       O=CC(Br)CCOc1ccccc1       -0.268            -0.270
OC=CCC(Br)CCO             O=CCCC(Br)CCO             -0.416            -0.417
C#CCCCC(Cl)=C(O)OC        C#CCCCC(Cl)C(=O)OC        -1.002            -0.972
C=CCC(Cl)CC=C(C)O         C=CCC(Cl)CCC(C)=O         -0.450            -0.487
C=CCC(Cl)CCC(=C)O         C=CCC(Cl)CCC(C)=O         -0.578            -0.592
CC(O)=C(Cl)CCCN           CC(=O)C(Cl)CCCN           -0.279            -0.313
C=C(O)C(Cl)CCCN           CC(=O)C(Cl)CCCN           -0.464            -0.536
C=C(O)C(Cl)CC[Si](C)(C)C  CC(=O)C(Cl)CC[Si](C)(C)C  -0.446            -0.473
CC(O)=C(Cl)CC[Si](C)(C)C  CC(=O)C(Cl)CC[Si](C)(C)C  -0.300            -0.345
C=C(O)C(Cl)CCc1ccccc1     CC(=O)C(Cl)CCc1ccccc1     -0.455            -0.494
CC(O)=C(Cl)CCc1ccccc1     CC(=O)C(Cl)CCc1ccccc1     -0.259            -0.288